**Electron affinities of radicals (computed, isolated molecules, 298.15 K, ±0.02 eV)**

radical,anion,electron affinity (eV)
C[Si](C)(C)c1ncsc1S([NH])(=O)=O,C[Si](C)(C)c1ncsc1S([NH-])(=O)=O,3.809